# Effects of one substituent (computed, isolated molecules, 298.15 K, ±2 kJ/mol)

## Bond dissociation enthalpy

substituent	molecule	product	bond dissociation enthalpy (kJ/mol)
methyl	Cc1ccc(C)o1	Cc1[c]cc(C)o1 + [H]	500
methylthio	CSc1ccc(C)o1	CSc1c[c]c(C)o1 + [H]	495
phenyl	Cc1ccc(-c2ccccc2)o1	Cc1[c]cc(-c2ccccc2)o1 + [H]	501
2-hydroxyethyl	Cc1ccc(CCO)o1	Cc1[c]cc(CCO)o1 + [H]	501
ethyl	CCc1ccc(C)o1	CCc1c[c]c(C)o1 + [H]	500

## Deprotonation enthalpy

substituent	molecule	product	deprotonation enthalpy (kJ/mol)
nitro	O=CCNC(=O)NC[N+](=O)[O-]	O=CCNC(=O)[N-]C[N+](=O)[O-]	1422
methoxycarbonyl	COC(=O)CNC(=O)NCC=O	COC(=O)C[N-]C(=O)NCC=O	1461
H	CNC(=O)NCC=O	C[N-]C(=O)NCC=O	1484
carboxy	O=CCNC(=O)NCC(=O)O	O=CCNC(=O)[N-]CC(=O)O	1406
carbamoyl	NC(=O)CNC(=O)NCC=O	NC(=O)C[N-]C(=O)NCC=O	1434

substituent	molecule	product	deprotonation enthalpy (kJ/mol)
acetyl	CC(=O)CNS(=O)(=O)c1cccc(C)c1	CC(=O)C[N-]S(=O)(=O)c1cccc(C)c1	1414
dimethylamino	Cc1cccc(S(=O)(=O)NCN(C)C)c1	Cc1cccc(S(=O)(=O)[N-]CN(C)C)c1	1429
mercapto	Cc1cccc(S(=O)(=O)NCS)c1	Cc1cccc(S(=O)(=O)[N-]CS)c1	1410
methoxy	COCNS(=O)(=O)c1cccc(C)c1	COC[N-]S(=O)(=O)c1cccc(C)c1	1421
phenyl	Cc1cccc(S(=O)(=O)NCc2ccccc2)c1	Cc1cccc(S(=O)(=O)[N-]Cc2ccccc2)c1	1426